**Enthalpies of homolysis, calculated (gas phase, 298.15 K, some bonds left out, from a machine-learned potential, ±2 kJ/mol)**

O=C1CC(=O)N(c2cccs2)C(=O)N1

bond: radicals formed, enthalpy of homolysis (kJ/mol)
- C-H: O=C1[CH]C(=O)N(c2cccs2)C(=O)N1 + [H], 382.8
- C-H: O=C1CC(=O)N(c2c[c]cs2)C(=O)N1 + [H], 485.1
- C-N: O=C1CC(=O)NC(=O)[N]1 + [c]1cccs1, 487.5
- C-H: O=C1CC(=O)N(c2[c]ccs2)C(=O)N1 + [H], 487.6
- C-H: O=C1CC(=O)N(c2cc[c]s2)C(=O)N1 + [H], 492.2
- N-H: O=C1CC(=O)N(c2cccs2)C(=O)[N]1 + [H], 497.3

O=C1CC(=O)N(c2ccncc2)C(=O)N1

- C-H: O=C1[CH]C(=O)N(c2ccncc2)C(=O)N1 + [H], 382.8
- C-H: O=C1CC(=O)N(c2c[c]ncc2)C(=O)N1 + [H], 451.6
- C-N: O=C1CC(=O)NC(=O)[N]1 + [c]1ccncc1, 474.1
- C-H: O=C1CC(=O)N(c2[c]cncc2)C(=O)N1 + [H], 479.6
- N-H: O=C1CC(=O)N(c2ccncc2)C(=O)[N]1 + [H], 500.0

O=C1CC(=O)NC(=O)N1

- C-H: O=C1[CH]C(=O)NC(=O)N1 + [H], 384.4
- N-H: O=C1CC(=O)NC(=O)[N]1 + [H], 504.4

C#CC1CC1=O

- C-H: C#C[C]1CC1=O + [H], 384.2
- C-H: [C]#CC1CC1=O + [H], 548.2